Calculated bonds broken and formed (isolated molecules, 298.15 K, bond dissociation enthalpies in kcal/mol, machine-learned potential, ±0.5 kcal/mol):

CC(C)CC(N)CC(C)C + bromine (BrBr) → CC(C)CC(N)CBr + CC(C)Br
Broken: C-C in CC(C)CC(N)CC(C)C 87.5, Br-Br in bromine (BrBr) 46.0
Formed: C-Br in CC(C)CC(N)CBr 72.2, C-Br in CC(C)Br 71.2
ΔH = 133.5 - 143.4 = -9.9 kcal/mol

CC(C)CC(N)CCN + hydrogen ([H][H]) → propane (CCC) + CC(N)CCN
Broken: C-C in CC(C)CC(N)CCN 87.0, H-H in hydrogen ([H][H]) 104.1
Formed: C-H in propane (CCC) 98.4, C-H in CC(N)CCN 101.9
ΔH = 191.1 - 200.3 = -9.2 kcal/mol

CC(C)CC(N)C[N+](=O)[O-] + chlorine (ClCl) → O=[N+]([O-])CCl + CC(C)CC(N)Cl
Broken: C-C in CC(C)CC(N)C[N+](=O)[O-] 84.0, Cl-Cl in chlorine (ClCl) 57.8
Formed: C-Cl in O=[N+]([O-])CCl 77.2, C-Cl in CC(C)CC(N)Cl 83.3
ΔH = 141.8 - 160.5 = -18.7 kcal/mol

CCC(N)CBr + chloromethane (CCl) → bromomethane (CBr) + CCC(N)CCl
Broken: Br-C in CCC(N)CBr 72.6, C-Cl in chloromethane (CCl) 83.6
Formed: Br-C in bromomethane (CBr) 70.2, C-Cl in CCC(N)CCl 86.3
ΔH = 156.2 - 156.5 = -0.3 kcal/mol